Conformers, calculated (isolated molecules, atoms numbered as in the SMILES, hydrogens last, ±0.004 eV)

C1C[C@@H]2CC[C@H]3CCNCOC[C@]23C1

conformer,shape,relative energy (eV)
1,differs in other angles,0.000
2,differs in other angles,0.061
3,differs in other angles,0.145
4,differs in other angles,0.330

CC(=O)c1ccccc1CCC[C@@H]1CNC[C@@H]2CCOC[C@H]12

conformer,shape,relative energy (eV)
1,C1-C2-C4-C5 -22°; C8-C9-C10-C11 -89°; C9-C10-C11-C12 169°; C10-C11-C12-C13 57°; C11-C12-C13-C14 -180°,0.000
2,C1-C2-C4-C5 -16°; C8-C9-C10-C11 106°; C9-C10-C11-C12 -64°; C10-C11-C12-C13 174°; C11-C12-C13-C14 -176°,0.072
3,C1-C2-C4-C5 -16°; C8-C9-C10-C11 -94°; C9-C10-C11-C12 -174°; C10-C11-C12-C13 180°; C11-C12-C13-C14 -61°,0.172
4,C1-C2-C4-C5 20°; C8-C9-C10-C11 -13°; C9-C10-C11-C12 -167°; C10-C11-C12-C13 -62°; C11-C12-C13-C14 -151°,0.179
5,C1-C2-C4-C5 21°; C8-C9-C10-C11 92°; C9-C10-C11-C12 174°; C10-C11-C12-C13 175°; C11-C12-C13-C14 -175°; hydrogen bond N15-H···O20 2.13 Å,0.245

O/N=C/C(F)F

conformer,shape,relative energy (eV)
1,H7-O1-N2-C3 -180°; N2-C3-C4-F5 121°,0.000
2,H7-O1-N2-C3 179°; N2-C3-C4-F5 15°,0.124

O/N=C\C(F)F

conformer,shape,relative energy (eV)
1,H7-O1-N2-C3 180°; N2-C3-C4-F5 121°,0.000
2,H7-O1-N2-C3 -180°; N2-C3-C4-F5 60°,0.163

O=C(O)CC/C=C/Br

conformer,shape,relative energy (eV)
1,O1-C2-O3-H9 -1°; O1-C2-C4-C5 -22°; C2-C4-C5-C6 -71°; C4-C5-C6-C7 107°,0.000
2,O1-C2-O3-H9 0°; O1-C2-C4-C5 8°; C2-C4-C5-C6 68°; C4-C5-C6-C7 116°,0.000
3,O1-C2-O3-H9 0°; O1-C2-C4-C5 0°; C2-C4-C5-C6 179°; C4-C5-C6-C7 118°,0.013
4,O1-C2-O3-H9 0°; O1-C2-C4-C5 0°; C2-C4-C5-C6 -179°; C4-C5-C6-C7 -1°,0.026
5,O1-C2-O3-H9 1°; O1-C2-C4-C5 -128°; C2-C4-C5-C6 60°; C4-C5-C6-C7 -115°,0.037